## Deprotonation enthalpies, calculated (gas phase, 298.15 K, ±0.5 kcal/mol)

### CC(CN)CC1CC1

| ion formed | atom | deprotonation enthalpy (kcal/mol) |
| --- | --- | --- |
| CC(C[NH-])CC1CC1 | N | 393.1 |

### ONc1ncncn1

| ion formed | atom | deprotonation enthalpy (kcal/mol) |
| --- | --- | --- |
| O[N-]c1ncncn1 | N | 335.1 |
| [O-]Nc1ncncn1 | O | 346.5 |

### Cc1nc(C=NO)co1

| ion formed | atom | deprotonation enthalpy (kcal/mol) |
| --- | --- | --- |
| Cc1nc(C=N[O-])co1 | O | 353.2 |

### Oc1csc(F)n1

| ion formed | atom | deprotonation enthalpy (kcal/mol) |
| --- | --- | --- |
| [O-]c1csc(F)n1 | O | 341.1 |